Geometry and vibrations of Cc1ccc(C[C@@](N)(C#N)[N+](=O)[O-])cc1, C10H11N3O2, computed (isolated molecules, Å, at the energy minimum)

Vibrational wavenumbers, cm⁻¹: 24, 37, 53, 68, 78, 128, 144, 184, 212, 306, 313, 326, 348, 373, 409, 417, 428, 475, 490, 551, 574, 614, 651, 715, 737, 770, 805, 825, 844, 851, 862, 890, 972, 978, 994, 1012, 1022, 1042, 1066, 1135, 1207, 1217, 1232, 1247, 1300, 1321, 1333, 1354, 1373, 1396, 1419, 1447, 1482, 1497, 1502, 1556, 1622, 1628, 1666, 1669, 2302, 3042, 3082, 3109, 3132, 3141, 3169, 3174, 3185, 3189, 3523, 3616
Zero-point energy: 127.0 kcal/mol
Entropy at 298.15 K (vibrations below 60 cm^-1 counted as 60): 504.2 J/(mol K)
Rotational constants (GHz): 1.385, 0.358, 0.328

26
C10H11N3O2
C -0.8936 -0.7163 -1.9988
C 0.0958 -1.6976 -1.9540
C -0.4370 2.5261 2.9664
C -0.0754 1.7881 1.7472
H 0.8736 -1.4495 1.3461
O 2.2463 1.5444 1.2322
H 0.4898 3.4297 0.7148
H -0.8679 -0.0546 2.4864
C 0.7228 -1.9449 -0.7333
C -0.6129 -0.2519 0.3595
C -1.2455 -0.0032 -0.8587
N -0.7459 3.1119 3.9129
H 1.4929 -2.7027 -0.6745
C 0.4533 -2.4897 -3.1791
H 0.3304 -1.8937 -4.0813
H -1.3966 -0.5092 -2.9345
O 1.5161 0.5396 3.0130
H 0.1055 2.1252 -0.2180
N 1.3817 1.2441 2.0296
H -2.0213 0.7502 -0.9129
C -0.9668 0.5448 1.5842
N -0.1263 2.6346 0.6245
H -1.9893 0.9136 1.5241
C 0.3745 -1.2360 0.4095
H 1.4838 -2.8361 -3.1338
H -0.1882 -3.3669 -3.2714